Distorted molecules: calculated positions (Å) and forces (eV/Å, ±0.009); atoms in the order of the SMILES, hydrogens last

C=C[C@H](CCl)O/C=C/CF:

Energy above the relaxed shape: 6.975 eV

Positions:
C1 1.582 -1.549 0.076
C2 1.327 -0.804 -1.056
C3 0.885 0.730 -0.619
C4 1.756 1.598 -1.225
Cl5 1.164 3.448 -1.336
O6 0.459 0.991 0.555
C7 -0.767 0.441 1.043
C8 -1.620 -0.301 0.286
C9 -2.830 -0.791 1.241
F10 -2.858 -2.075 1.502
H11 2.042 -2.647 -0.102
H12 1.469 -1.312 1.227
H13 1.477 -0.908 -1.823
H14 -0.051 0.771 -1.299
H15 2.622 1.715 -0.404
H16 2.267 1.396 -2.095
H17 -0.776 0.842 2.106
H18 -1.482 -0.777 -0.506
H19 -2.901 -0.152 2.045
H20 -3.667 -0.484 0.489

Forces:
C1 1.164 -2.528 -1.027
C2 -4.366 5.527 30.382
C3 -5.323 -5.639 -7.379
C4 5.034 5.666 3.860
Cl5 0.331 -1.933 -0.073
O6 -1.303 0.434 5.839
C7 1.970 0.865 -1.267
C8 -1.395 3.196 11.323
C9 -0.364 2.954 -6.636
F10 0.204 -1.913 0.648
H11 -1.216 2.465 0.515
H12 -0.023 0.080 -2.913
H13 4.816 -4.093 -25.036
H14 0.587 -0.001 0.316
H15 -1.376 0.132 -1.790
H16 0.291 -0.683 -2.114
H17 -0.838 -0.977 -1.589
H18 1.344 -3.486 -6.887
H19 -0.022 0.887 2.127
H20 0.485 -0.954 1.701

CC(=O)O[C@H](C)C1CC1:

Energy above the relaxed shape: 5.321 eV

Positions:
C1 1.751 1.374 -2.380
C2 0.873 0.332 -1.605
O3 1.363 -0.829 -1.636
O4 -0.007 0.844 -0.819
C5 -0.841 -0.056 -0.050
C6 -2.120 0.480 -0.024
C7 -0.057 -0.082 1.401
C8 0.917 -1.250 1.734
C9 -0.389 -1.497 2.160
H10 2.150 1.895 -1.580
H11 1.077 2.015 -2.903
H12 2.439 0.971 -2.870
H13 -0.759 -1.123 -0.675
H14 -2.279 1.481 0.361
H15 -2.774 -0.242 0.411
H16 -2.606 0.468 -1.051
H17 -0.209 0.643 1.851
H18 1.331 -1.675 0.849
H19 1.573 -0.750 2.200
H20 -0.767 -1.319 3.016
H21 -1.051 -2.310 1.612

Forces:
C1 -7.903 1.845 4.434
C2 5.553 -2.140 -1.805
O3 -2.588 1.817 0.598
O4 -1.134 0.655 -0.537
C5 6.300 -3.493 0.686
C6 -4.929 0.907 -2.055
C7 -1.081 -15.788 -10.398
C8 -2.046 0.125 -4.743
C9 -1.891 -1.498 -6.255
H10 0.960 1.487 1.408
H11 -0.019 0.605 -0.660
H12 5.348 -3.623 -4.381
H13 -0.269 2.524 2.140
H14 0.298 -0.055 0.379
H15 -0.522 -0.258 1.177
H16 0.932 0.393 0.712
H17 -1.852 11.966 7.993
H18 -0.094 -0.668 -0.404
H19 5.087 2.359 4.638
H20 -1.775 0.886 6.300
H21 1.622 1.953 0.774

c1cc(C2CC2)[nH]n1:

Energy above the relaxed shape: 1.770 eV

Positions:
C1 -1.161 2.322 0.305
C2 -1.030 1.091 -0.387
C3 0.070 0.467 0.343
C4 0.668 -0.792 0.164
C5 -0.039 -2.011 -0.268
C6 0.966 -1.275 -1.150
N7 0.284 1.403 1.331
N8 -0.474 2.428 1.384
H9 -1.969 2.989 0.002
H10 -1.433 0.789 -1.234
H11 1.595 -0.961 0.993
H12 -1.047 -1.880 -0.516
H13 0.252 -2.976 0.095
H14 0.572 -0.785 -2.020
H15 1.933 -1.881 -1.368
H16 0.973 1.168 2.196

Forces:
C1 -4.059 -0.379 -3.119
C2 4.795 0.938 5.207
C3 -4.229 4.008 -0.711
C4 4.743 -0.743 4.555
C5 0.713 -0.040 -0.538
C6 1.871 -2.928 -2.256
N7 5.297 -5.257 3.695
N8 0.080 2.339 0.796
H9 0.560 0.324 0.548
H10 -1.906 -1.252 -3.637
H11 -2.564 0.337 -2.208
H12 -1.259 0.043 -0.254
H13 0.051 -0.112 0.311
H14 -0.069 0.350 -0.069
H15 -1.716 1.412 0.542
H16 -2.306 0.957 -2.862

C=C[C@H](F)C[C@H](C=C)B(O)O:

Energy above the relaxed shape: 2.453 eV

Positions:
C1 -1.572 2.489 0.428
C2 -1.355 1.891 -0.740
C3 0.002 1.496 -1.218
F4 0.204 2.057 -2.483
C5 0.173 -0.007 -1.350
C6 0.131 -0.726 0.001
C7 0.951 -0.315 1.043
C8 1.120 -0.035 2.211
B9 0.097 -2.307 -0.149
O10 -0.459 -2.852 -1.263
O11 0.569 -3.138 0.822
H12 -0.749 2.744 1.085
H13 -2.570 2.738 0.760
H14 -2.178 1.638 -1.398
H15 0.765 1.915 -0.561
H16 -0.605 -0.397 -2.006
H17 1.129 -0.193 -1.843
H18 -0.816 -0.473 0.498
H19 2.236 -0.250 0.460
H20 1.975 0.228 2.817
H21 0.152 -0.059 2.695
H22 -0.462 -3.811 -1.226
H23 0.961 -2.647 1.550

Forces:
C1 -0.007 0.015 0.022
C2 0.000 -0.001 -0.006
C3 0.004 0.016 0.000
F4 -0.005 -0.029 0.015
C5 0.375 0.253 0.192
C6 -3.673 -0.904 -0.792
C7 9.212 -0.469 -9.640
C8 -1.766 1.617 8.642
B9 0.002 -0.148 0.077
O10 0.021 0.095 0.019
O11 -0.014 0.089 -0.010
H12 -0.008 0.001 -0.007
H13 0.012 -0.006 -0.003
H14 -0.019 -0.003 -0.004
H15 0.026 -0.018 0.012
H16 -0.001 -0.071 0.140
H17 0.039 0.005 0.074
H18 -1.152 -0.373 -0.674
H19 -2.929 -0.185 1.172
H20 0.060 -0.090 -0.522
H21 -0.214 0.245 1.299
H22 0.017 0.013 0.002
H23 0.016 -0.056 -0.007